Geometry of CS[C@]12CC[C@@H](Nc3cnccn3)C[C@H]1CCN2, C13H20N4S, computed (gas phase, Å, at the energy minimum)

38
CS[C@]12CC[C@@H](Nc3cnccn3)C[C@H]1CCN2 C13H20N4S
C -1.22 0.05 -3.83
S -2.56 -0.50 -2.75
C -1.82 -0.44 -1.05
C -1.35 0.97 -0.73
C -0.59 1.04 0.58
C 0.58 0.07 0.56
N 1.38 0.15 1.77
C 2.35 1.09 1.94
C 3.22 1.03 3.05
N 4.17 1.91 3.26
C 4.28 2.90 2.35
C 3.43 2.97 1.27
N 2.46 2.07 1.04
C 0.05 -1.35 0.41
C -0.76 -1.54 -0.88
C -1.60 -2.82 -0.81
C -2.95 -2.36 -0.21
N -2.84 -0.89 -0.13
H -0.32 -0.54 -3.68
H -1.57 -0.11 -4.85
H -1.00 1.10 -3.70
H -0.70 1.32 -1.54
H -2.22 1.63 -0.72
H -0.21 2.05 0.74
H -1.24 0.79 1.42
H 1.22 0.31 -0.29
H 1.43 -0.66 2.36
H 3.12 0.22 3.78
H 5.05 3.64 2.51
H 3.52 3.77 0.54
H 0.87 -2.07 0.41
H -0.59 -1.57 1.26
H -0.07 -1.55 -1.73
H -1.12 -3.58 -0.20
H -1.75 -3.23 -1.81
H -3.12 -2.77 0.78
H -3.77 -2.68 -0.85
H -3.72 -0.42 -0.27

Rotational constants (GHz): 0.934, 0.178, 0.162